Calculated reaction energies (isolated molecules, 298.15 K, ±0.016 eV)

{"reaction": "ethanol, CCO + methane, C = ethane, CC + methanol, CO", "type": "exchange of groups with methane", "reaction_enthalpy_ev": 0.247}